Calculated bond strengths (gas phase, 298.15 K, some bonds left out, ±2 kJ/mol)

C=CC=C(C=O)CC(=O)O

bond: radicals formed | bond dissociation enthalpy (kJ/mol)
C-C: [CH]=C + [CH]=C(C=O)CC(=O)O | 492
C-H: [CH]=CC=C(C=O)CC(=O)O + [H] | 469
O-H: C=CC=C(C=O)CC([O])=O + [H] | 458
C-O: C=CC=C(C=O)C[C]=O + [OH] | 455
C-H: C=C[C]=C(C=O)CC(=O)O + [H] | 429
C-C: C=CC=[C]C=O + [CH2]C(=O)O | 417
C-C: C=CC=[C]CC(=O)O + [CH]=O | 409
C-H: C=[C]C=C(C=O)CC(=O)O + [H] | 404
C-H: C=CC=C([C]=O)CC(=O)O + [H] | 384
C-H: C=CC=C([CH]C(=O)O)C=O + [H] | 355
C-C: [CH2]C(C=O)=CC=C + O=[C]O | 316

O=C(O)C1CCN(Cl)C1

O-H: [O]C(=O)C1CCN(Cl)C1 + [H] | 460
C-O: O=[C]C1CCN(Cl)C1 + [OH] | 460
C-H: O=C(O)C1[CH]CN(Cl)C1 + [H] | 414
C-H: O=C(O)[C]1CCN(Cl)C1 + [H] | 379
C-C: O=[C]O + ClN1C[CH]CC1 | 377
Cl-N: O=C(O)C1CC[N]C1 + [Cl] | 232

COc1ccc(C(O)Cl)cc1

C-H: COc1c[c]c(C(O)Cl)cc1 + [H] | 472
C-H: COc1[c]cc(C(O)Cl)cc1 + [H] | 471
O-H: COc1ccc(C([O])Cl)cc1 + [H] | 443
C-O: C[O] + OC(Cl)c1cc[c]cc1 | 428
C-C: COc1cc[c]cc1 + O[CH]Cl | 420
C-H: [CH2]Oc1ccc(C(O)Cl)cc1 + [H] | 409
C-H: COc1ccc([C](O)Cl)cc1 + [H] | 360
C-O: COc1ccc([CH]Cl)cc1 + [OH] | 351
C-Cl: COc1ccc([CH]O)cc1 + [Cl] | 301
C-O: [CH3] + [O]c1ccc(C(O)Cl)cc1 | 273